**Computed bonds broken and formed (gas phase, 298.15 K, bond dissociation enthalpies in kJ/mol, ±2 kJ/mol)**

N#CC(O)Cc1ccc(Cl)cc1 + Br -> OC(Br)Cc1ccc(Cl)cc1 + C#N
Broken: C-C in N#CC(O)Cc1ccc(Cl)cc1 476.5, Br-H in Br 364.7
Formed: C-Br in OC(Br)Cc1ccc(Cl)cc1 291.9, C-H in C#N 528.3
ΔH = 841.2 - 820.2 = 21.0 kJ/mol